## Reaction enthalpies from bond strengths (computed, gas phase, 298.15 K, bond dissociation enthalpies in kJ/mol, from a machine-learned potential, ±2 kJ/mol)

Cc1ccc(C(C)C(=O)O)cc1 + hydrogen ([H][H]) -> CC(C(=O)O)c1ccccc1 + methane (C)
Broken: C-C in Cc1ccc(C(C)C(=O)O)cc1 432.9, H-H in hydrogen ([H][H]) 435.4
Formed: C-H in CC(C(=O)O)c1ccccc1 472.6, C-H in methane (C) 438.0
ΔH = 868.3 - 910.6 = -42.3 kJ/mol

CC(=O)Nc1nc(C(C)(C)C)cs1 + hydrogen sulfide (S) -> CC(=O)NS + CC(C)(C)c1cscn1
Broken: N-C in CC(=O)Nc1nc(C(C)(C)C)cs1 469.0, S-H in hydrogen sulfide (S) 380.5
Formed: N-S in CC(=O)NS 303.6, C-H in CC(C)(C)c1cscn1 464.5
ΔH = 849.5 - 768.1 = 81.4 kJ/mol